**Reaction enthalpies from bond strengths, computed (isolated molecules, 298.15 K, bond dissociation enthalpies in kcal/mol, ±0.6 kcal/mol)**

CC(=O)ONCCc1ccccc1 + Br -> BrCCc1ccccc1 + CC(=O)ON
Broken: C-N in CC(=O)ONCCc1ccccc1 76.4, Br-H in Br 87.2
Formed: C-Br in BrCCc1ccccc1 71.8, N-H in CC(=O)ON 89.6
ΔH = 163.6 - 161.4 = 2.2 kcal/mol